# Enthalpies of homolysis of Cc1cnc(F)[nH]1 (calculated, isolated molecules, 298.15 K, some bonds left out, ±0.019 eV)

bond,radicals formed,enthalpy of homolysis (eV)
C-F,Cc1cn[c][nH]1 + [F] (fluorine atom),5.602
C-H,Cc1[c]nc(F)[nH]1 + [H] (hydrogen atom),5.137
C-C,[CH3] (methyl radical) + Fc1nc[c][nH]1,4.880
C-H,[CH2]c1cnc(F)[nH]1 + [H] (hydrogen atom),3.819